# Bonds broken and formed (calculated, gas phase, 298.15 K, bond dissociation enthalpies in kcal/mol, from a machine-learned potential, ±0.5 kcal/mol)

C=Cc1nc(CS)ns1 + [H][H] (hydrogen) -> C=Cc1ncns1 + CS (methanethiol)
Broken: C-C in C=Cc1nc(CS)ns1 99.8, H-H in [H][H] (hydrogen) 104.1
Formed: C-H in C=Cc1ncns1 113.5, C-H in CS (methanethiol) 94.8
ΔH = 203.9 - 208.3 = -4.4 kcal/mol